**Calculated bonds broken and formed (gas phase, 298.15 K, bond dissociation enthalpies in kcal/mol, ±0.5 kcal/mol)**

C=Cc1nc(CN)co1 + OO → NO + C=Cc1nc(CO)co1; broken N-C in C=Cc1nc(CN)co1 74.7, O-O in OO 50.1; formed N-O in NO 63.6, C-O in C=Cc1nc(CO)co1 82.6; ΔH 124.8 - 146.2 = -21.4 kcal/mol

C=Cc1nc(Cc2ccccc2)co1 + O → C=Cc1nc(O)co1 + Cc1ccccc1; broken C-C in C=Cc1nc(Cc2ccccc2)co1 99.2, O-H in O 118.6; formed C-O in C=Cc1nc(O)co1 117.9, C-H in Cc1ccccc1 89.5; ΔH 217.8 - 207.4 = 10.4 kcal/mol

C=Cc1nc(F)co1 + N → NF + C=Cc1ncco1; broken F-C in C=Cc1nc(F)co1 129.4, N-H in N 107.2; formed F-N in NF 69.7, C-H in C=Cc1ncco1 118.5; ΔH 236.6 - 188.2 = 48.4 kcal/mol

CC(=O)Nc1coc(-c2ccccc2)n1 + Cl → O=C(CCl)Nc1coc(-c2ccccc2)n1 + [H][H]; broken C-H in CC(=O)Nc1coc(-c2ccccc2)n1 97.8, Cl-H in Cl 103.0; formed C-Cl in O=C(CCl)Nc1coc(-c2ccccc2)n1 78.9, H-H in [H][H] 104.1; ΔH 200.8 - 183.0 = 17.8 kcal/mol

CC(=O)Nc1coc(Br)n1 + N → CC(=O)NN + Brc1ncco1; broken N-C in CC(=O)Nc1coc(Br)n1 119.5, N-H in N 107.2; formed N-N in CC(=O)NN 76.7, C-H in Brc1ncco1 119.5; ΔH 226.7 - 196.2 = 30.5 kcal/mol